Calculated conformers (isolated molecules, atoms numbered as in the SMILES, hydrogens last, machine-learned potential, ±0.4 kJ/mol):

CC(C)(C)CSCOC(F)(F)F:

{"conformer": "1", "shape": "C1-C2-C5-S6 -60°; C2-C5-S6-C7 97°; C5-S6-C7-O8 70°; S6-C7-O8-C9 -154°; C7-O8-C9-F10 -176°", "energy_above_the_lowest_kj_per_mol": 0.00}
{"conformer": "2", "shape": "C1-C2-C5-S6 -62°; C2-C5-S6-C7 -176°; C5-S6-C7-O8 -71°; S6-C7-O8-C9 170°; C7-O8-C9-F10 57°", "energy_above_the_lowest_kj_per_mol": 1.80}
{"conformer": "3", "shape": "C1-C2-C5-S6 -60°; C2-C5-S6-C7 -175°; C5-S6-C7-O8 71°; S6-C7-O8-C9 -149°; C7-O8-C9-F10 -177°", "energy_above_the_lowest_kj_per_mol": 1.95}
{"conformer": "4", "shape": "C1-C2-C5-S6 63°; C2-C5-S6-C7 -122°; C5-S6-C7-O8 70°; S6-C7-O8-C9 -171°; C7-O8-C9-F10 62°", "energy_above_the_lowest_kj_per_mol": 2.26}

CC(C)(C)CSCS:

{"conformer": "1", "shape": "C1-C2-C5-S6 -59°; C2-C5-S6-C7 94°; C5-S6-C7-S8 61°; S6-C7-S8-H22 55°", "energy_above_the_lowest_kj_per_mol": 0.00}
{"conformer": "2", "shape": "C1-C2-C5-S6 179°; C2-C5-S6-C7 175°; C5-S6-C7-S8 -66°; S6-C7-S8-H22 -59°", "energy_above_the_lowest_kj_per_mol": 1.82}
{"conformer": "3", "shape": "C1-C2-C5-S6 -61°; C2-C5-S6-C7 -98°; C5-S6-C7-S8 -71°; S6-C7-S8-H22 164°", "energy_above_the_lowest_kj_per_mol": 5.07}
{"conformer": "4", "shape": "C1-C2-C5-S6 -175°; C2-C5-S6-C7 -163°; C5-S6-C7-S8 74°; S6-C7-S8-H22 -161°", "energy_above_the_lowest_kj_per_mol": 6.42}
{"conformer": "5", "shape": "C1-C2-C5-S6 179°; C2-C5-S6-C7 -97°; C5-S6-C7-S8 178°; S6-C7-S8-H22 -64°", "energy_above_the_lowest_kj_per_mol": 7.00}

CC(C)(C)CSC[N+](=O)[O-]:

{"conformer": "1", "shape": "C1-C2-C5-S6 -61°; C2-C5-S6-C7 -94°; C5-S6-C7-N8 -75°; S6-C7-N8-O9 87°", "energy_above_the_lowest_kj_per_mol": 0.00}
{"conformer": "2", "shape": "C1-C2-C5-S6 -63°; C2-C5-S6-C7 121°; C5-S6-C7-N8 -70°; S6-C7-N8-O9 -80°", "energy_above_the_lowest_kj_per_mol": 0.44}
{"conformer": "3", "shape": "C1-C2-C5-S6 57°; C2-C5-S6-C7 169°; C5-S6-C7-N8 75°; S6-C7-N8-O9 -85°", "energy_above_the_lowest_kj_per_mol": 1.64}

CC(C)(C)CSC[SiH3]:

{"conformer": "1", "shape": "C1-C2-C5-S6 62°; C2-C5-S6-C7 97°; C5-S6-C7-Si8 180°", "energy_above_the_lowest_kj_per_mol": 0.00}
{"conformer": "2", "shape": "C1-C2-C5-S6 61°; C2-C5-S6-C7 -180°; C5-S6-C7-Si8 -180°", "energy_above_the_lowest_kj_per_mol": 0.66}
{"conformer": "3", "shape": "C1-C2-C5-S6 -179°; C2-C5-S6-C7 98°; C5-S6-C7-Si8 79°", "energy_above_the_lowest_kj_per_mol": 1.12}
{"conformer": "4", "shape": "C1-C2-C5-S6 60°; C2-C5-S6-C7 178°; C5-S6-C7-Si8 -82°", "energy_above_the_lowest_kj_per_mol": 2.23}

CC(C)(C)CSCc1ccc(Cl)cc1:

{"conformer": "1", "shape": "C1-C2-C5-S6 -62°; C2-C5-S6-C7 -94°; C5-S6-C7-C8 -56°; S6-C7-C8-C9 -63°", "energy_above_the_lowest_kj_per_mol": 0.00}
{"conformer": "2", "shape": "C1-C2-C5-S6 64°; C2-C5-S6-C7 -128°; C5-S6-C7-C8 63°; S6-C7-C8-C9 -110°", "energy_above_the_lowest_kj_per_mol": 0.57}
{"conformer": "3", "shape": "C1-C2-C5-S6 -60°; C2-C5-S6-C7 -175°; C5-S6-C7-C8 -64°; S6-C7-C8-C9 -69°", "energy_above_the_lowest_kj_per_mol": 1.85}
{"conformer": "4", "shape": "C1-C2-C5-S6 -63°; C2-C5-S6-C7 -98°; C5-S6-C7-C8 178°; S6-C7-C8-C9 -89°", "energy_above_the_lowest_kj_per_mol": 5.51}
{"conformer": "5", "shape": "C1-C2-C5-S6 180°; C2-C5-S6-C7 180°; C5-S6-C7-C8 -180°; S6-C7-C8-C9 -89°", "energy_above_the_lowest_kj_per_mol": 6.61}

CC(C)CSCC(=O)O:

{"conformer": "1", "shape": "C1-C2-C4-S5 59°; C2-C4-S5-C6 61°; C4-S5-C6-C7 62°; S5-C6-C7-O8 -87°; C6-C7-O9-H21 -177°", "energy_above_the_lowest_kj_per_mol": 0.00}
{"conformer": "2", "shape": "C1-C2-C4-S5 175°; C2-C4-S5-C6 -172°; C4-S5-C6-C7 72°; S5-C6-C7-O8 -88°; C6-C7-O9-H21 -176°", "energy_above_the_lowest_kj_per_mol": 3.16}
{"conformer": "3", "shape": "C1-C2-C4-S5 172°; C2-C4-S5-C6 -100°; C4-S5-C6-C7 63°; S5-C6-C7-O8 -93°; C6-C7-O9-H21 -177°", "energy_above_the_lowest_kj_per_mol": 3.26}
{"conformer": "4", "shape": "C1-C2-C4-S5 -60°; C2-C4-S5-C6 -170°; C4-S5-C6-C7 74°; S5-C6-C7-O8 -88°; C6-C7-O9-H21 -177°", "energy_above_the_lowest_kj_per_mol": 5.45}
{"conformer": "5", "shape": "C1-C2-C4-S5 60°; C2-C4-S5-C6 62°; C4-S5-C6-C7 63°; S5-C6-C7-O8 -1°; C6-C7-O9-H21 180°", "energy_above_the_lowest_kj_per_mol": 5.75}